**Vibrations of CC#CC(=O)CCC(=O)O, C7H8O3 (calculated, isolated molecules, harmonic)**

Frequencies (harmonic, cm-1): 22, 27, 47, 83, 88, 139, 242, 272, 306, 357, 379, 507, 518, 544, 570, 632, 663, 740, 827, 953, 970, 1003, 1051, 1060, 1076, 1164, 1198, 1222, 1265, 1325, 1396, 1418, 1436, 1449, 1463, 1487, 1490, 1736, 1819, 2293, 3054, 3056, 3069, 3103, 3130, 3131, 3134, 3772
Zero-point energy: 363 kJ/mol
Entropy at 298.15 K (vibrations below 60 cm^-1 counted as 60): 442.7 J/(mol K)
Rotational constants (GHz): 3.757, 0.540, 0.536